Computed acidities (isolated molecules, 298.15 K, from a machine-learned potential, ±0.02 eV):

O=C(Cc1ccco1)SCc1ccccc1:

ion formed	atom	deprotonation enthalpy (eV)
O=C([CH-]c1ccco1)SCc1ccccc1	C	14.776

CP(C)C1CCC1S:

ion formed	atom	deprotonation enthalpy (eV)
CP(C)C1CCC1[S-]	S	15.097

O=C(O)N(CO)c1ccccc1:

ion formed	atom	deprotonation enthalpy (eV)
O=C([O-])N(CO)c1ccccc1	O	14.363

NC(=O)c1cccc(C(=O)NCCl)c1:

ion formed	atom	deprotonation enthalpy (eV)
NC(=O)c1cccc(C(=O)[N-]CCl)c1	N	14.668
[NH-]C(=O)c1cccc(C(=O)NCCl)c1	N	14.958

O=C(O)CC#CCS:

ion formed	atom	deprotonation enthalpy (eV)
O=C(O)CC#CC[S-]	S	14.530
O=C([O-])CC#CCS	O	14.542
O=C(O)[CH-]C#CCS	C	14.982